Computed electron affinities of radicals (gas phase, 298.15 K, ±0.5 kcal/mol):

radical: anion | electron affinity (kcal/mol)
[NH]C(=O)C1CC(=O)N(N)C1: [NH-]C(=O)C1CC(=O)N(N)C1 | 76.8
NC(=O)[C]1CC(=O)N(N)C1: NC(=O)[C-]1CC(=O)N(N)C1 | 42.1
NC(=O)C1[CH]C(=O)N(N)C1: NC(=O)C1[CH-]C(=O)N(N)C1 | 50.4
[NH]N1CC(C(N)=O)CC1=O: [NH-]N1CC(C(N)=O)CC1=O | 32.0
CCOC(O)C(F)CC(C)(F)O[N]c1nc2cncnc2s1: CCOC(O)C(F)CC(C)(F)O[N-]c1nc2cncnc2s1 | 79.3
CC(C)c1ccc2nc(C[O])[nH]c2c1: CC(C)c1ccc2nc(C[O-])[nH]c2c1 | 63.3
CC(C)c1ccc2c(c1)[N]C(CO)=N2: CC(C)c1ccc2nc(CO)[n-]c2c1 | 76.4